Computed geometry (isolated molecules, Å, at the energy minimum)

**C=C(CC)CN(CNC[C@@H]1CC[C@@H]2CCOC[C@H]2S1)c1cnco1, C18H29N3O2S**

Rotational constants (GHz): 0.305, 0.153, 0.129

53
C18H29N3O2S
H -2.7381 -0.0830 3.1759
C -1.4565 0.6727 0.0607
C 3.7051 -0.4523 -0.5211
H -2.9793 1.5599 3.7732
H -3.2120 2.3885 1.4324
N 1.3907 2.5514 -0.2146
H -1.4342 5.3175 -2.9696
H -0.3952 -2.0954 2.0023
C 1.6299 -3.7381 -0.8080
C 1.8420 1.2747 -0.7597
H 2.2910 -1.3029 -1.9207
C -2.9013 0.5206 0.4717
N -2.4202 3.4361 -3.1159
O -1.0358 3.9549 -1.4464
S 1.8764 -0.3542 1.5366
H -4.4281 1.1719 1.7926
H 2.3952 -4.3788 -1.2522
C -2.6092 0.9722 2.9347
H -0.0119 3.5885 0.8541
C 2.2777 -2.5195 -0.1553
C 0.1648 2.5574 0.5543
N -1.0450 2.0571 -0.0980
C 0.8250 -4.5255 0.2103
H -3.3436 -0.9071 -1.0170
H 1.3121 3.2301 -0.9578
H -2.8906 1.4475 -2.3855
C -1.6544 4.3301 -2.6087
H 1.0950 -3.0132 2.3064
H 2.9984 -2.8647 0.5963
H 1.4914 -4.9330 0.9818
H 3.3536 1.2609 0.7269
O -0.1637 -3.7147 0.8242
C 3.0077 -1.6458 -1.1672
H 0.2915 -5.3517 -0.2542
C -3.3588 1.3283 1.6514
H 0.4904 -1.3393 -0.1593
C -3.6986 -0.3347 -0.1697
C -1.4847 2.6836 -1.2286
H -0.8115 0.2487 0.8312
H 4.2524 0.1092 -1.2826
H -1.5406 1.1671 2.8434
H 4.4379 -0.8176 0.2009
C 0.4208 -2.6372 1.5254
H 0.2967 1.9537 1.4472
H 3.7471 -2.2509 -1.6966
H 1.0093 0.6420 -1.0879
H -1.2877 0.1050 -0.8632
H -4.7236 -0.4868 0.1396
C -2.3276 2.3494 -2.2438
H 0.9645 -3.4123 -1.6121
H 2.4274 1.5001 -1.6539
C 1.1967 -1.7326 0.5776
C 2.7616 0.5121 0.1986

**Fc1ccc([C@@H]2CC[C@H](c3ccncc3)C2)cc1, C16H16FN**

Rotational constants (GHz): 1.060, 0.173, 0.160

34
C16H16FN
C -2.6561 3.9913 0.1255
C 1.0328 -2.3719 0.3891
C -0.0926 -2.8312 -0.2965
N 0.0025 -4.9681 0.8021
H -2.0616 0.7046 -0.2356
H 1.5486 1.8181 -0.0901
C -0.5340 2.2122 -0.0742
H 1.5959 -1.4321 -1.9758
C 0.6169 0.0904 0.7872
H -1.1990 5.5420 0.2918
C -2.9241 2.6417 -0.0200
H 1.5292 -5.2215 2.1514
C -0.3110 3.5794 0.0763
H 2.5343 -0.9197 0.6751
H 0.7052 3.9501 0.1145
H 0.9150 0.3919 1.7903
H 2.7181 -0.1805 -1.4732
H -3.9474 2.2986 -0.0529
C -0.5601 -4.1156 -0.0610
C 0.6827 0.5197 -1.5543
F -3.6854 4.8503 0.2208
H -0.6022 -2.2009 -1.0143
C 1.7163 -0.5788 -1.3102
C 1.0770 -4.5256 1.4560
C 1.6218 -3.2565 1.2855
C 0.6186 1.2540 -0.2115
H 2.5000 -2.9667 1.8472
C 1.5624 -0.9792 0.1845
C -1.8554 1.7606 -0.1198
H 0.9385 1.1766 -2.3846
H -0.2983 0.0869 -1.7675
C -1.3666 4.4816 0.1764
H -0.3928 -0.3184 0.8594
H -1.4294 -4.4831 -0.5914